## Computed bond dissociation enthalpies (isolated molecules, 298.15 K, ±1.9 kJ/mol)

### CS(=O)C1CC(=O)N1

bond  radicals formed                            bond dissociation enthalpy (kJ/mol)
C-S   methyl radical, [CH3] + O=[S]C1CC(=O)N1    231.8
C-S   C[S]=O + O=C1C[CH]N1                       217.1
C-H   [CH2]S(=O)C1CC(=O)N1 + hydrogen atom, [H]  423.3
C-H   CS(=O)[C]1CC(=O)N1 + hydrogen atom, [H]    402.7
C-H   CS(=O)C1[CH]C(=O)N1 + hydrogen atom, [H]   421.2
N-H   CS(=O)C1CC(=O)[N]1 + hydrogen atom, [H]    446.2

### NC(Br)C(=O)NCCl

bond  radicals formed                          bond dissociation enthalpy (kJ/mol)
C-N   amino radical, [NH2] + O=C([CH]Br)NCCl   352.7
C-Br  N[CH]C(=O)NCCl + bromine atom, [Br]      230.0
C-C   N[CH]Br + O=[C]NCCl                      355.6
C-N   NC(Br)[C]=O + [NH]CCl                    411.7
C-N   [NH]C(=O)C(N)Br + [CH2]Cl                396.3
C-Cl  [CH2]NC(=O)C(N)Br + chlorine atom, [Cl]  323.3
N-H   [NH]C(Br)C(=O)NCCl + hydrogen atom, [H]  438.0
C-H   N[C](Br)C(=O)NCCl + hydrogen atom, [H]   354.6
N-H   NC(Br)C(=O)[N]CCl + hydrogen atom, [H]   457.6
C-H   NC(Br)C(=O)N[CH]Cl + hydrogen atom, [H]  403.4